# Computed effects of one substituent (isolated molecules, 298.15 K, ±0.5 kcal/mol)

## Bond dissociation enthalpy

substituent: molecule, product, bond dissociation enthalpy (kcal/mol)
chloromethyl: FC(F)(F)Oc1cccc(CCl)c1, FC(F)(F)Oc1cc[c]c(CCl)c1 + [H], 114.2
2-oxopropyl: CC(=O)Cc1cccc(OC(F)(F)F)c1, CC(=O)Cc1[c]ccc(OC(F)(F)F)c1 + [H], 113.6
cyano: N#Cc1cccc(OC(F)(F)F)c1, N#Cc1[c]ccc(OC(F)(F)F)c1 + [H], 115.6
H: FC(F)(F)Oc1ccccc1 (trifluoromethoxybenzene), FC(F)(F)Oc1cc[c]cc1 + [H], 113.0
methoxymethyl: COCc1cccc(OC(F)(F)F)c1, COCc1[c]ccc(OC(F)(F)F)c1 + [H], 113.8

H: CC(N)(C#N)c1ccc(N)cc1, C[C](N)c1ccc(N)cc1 + [C]#N, 102.0
methoxycarbonyl: COC(=O)CC(N)(C#N)c1ccc(N)cc1, COC(=O)C[C](N)c1ccc(N)cc1 + [C]#N, 100.9
cyclopropyl: N#CC(N)(CC1CC1)c1ccc(N)cc1, [C]#N + N[C](CC1CC1)c1ccc(N)cc1, 103.5
methyl: CCC(N)(C#N)c1ccc(N)cc1, CC[C](N)c1ccc(N)cc1 + [C]#N, 103.0
methylsulfonyl: CS(=O)(=O)CC(N)(C#N)c1ccc(N)cc1, CS(=O)(=O)C[C](N)c1ccc(N)cc1 + [C]#N, 96.7

## Proton affinity

substituent: molecule, product, proton affinity (kcal/mol)
isopropyl: C#CCCC(C#N)C(C)C, C#CCCC(C#[NH+])C(C)C, 195.8
methylthio: C#CCCC(C#N)SC, C#CCCC(C#[NH+])SC, 192.6
H: C#CCCCC#N, C#CCCCC#[NH+], 191.6
4-aminophenyl: C#CCCC(C#N)c1ccc(N)cc1, C#CCCC(C#[NH+])c1ccc(N)cc1, 199.1
4-cyanophenyl: C#CCCC(C#N)c1ccc(C#N)cc1, C#CCCC(C#[NH+])c1ccc(C#N)cc1, 189.0